Calculated positions (Å), a relaxed molecule. Atoms in the order of the SMILES, hydrogens last

C=C/C=C/S[C@@H](C=C)c1ccc(N)cc1

{"atoms": ["C", "C", "C", "C", "S", "C", "C", "C", "C", "C", "C", "C", "N", "C", "C", "H", "H", "H", "H", "H", "H", "H", "H", "H", "H", "H", "H", "H", "H", "H"],
 "positions": [[-3.611, 4.466, -2.305], [-3.335, 3.406, -1.534], [-2.152, 2.583, -1.695], [-1.895, 1.521, -0.914], [-0.537, 0.458, -1.18], [-0.163, -0.057, 0.544], [-1.332, -0.762, 1.151], [-2.044, -0.268, 2.164], [1.074, -0.917, 0.491], [2.216, -0.554, 1.199], [3.356, -1.344, 1.177], [3.383, -2.524, 0.434], [4.507, -3.353, 0.452], [2.242, -2.892, -0.28], [1.106, -2.098, -0.251], [-2.95, 4.757, -3.11], [-4.499, 5.059, -2.148], [-4.017, 3.132, -0.737], [-1.46, 2.851, -2.487], [-2.569, 1.245, -0.11], [0.055, 0.847, 1.113], [-1.593, -1.719, 0.713], [-1.796, 0.688, 2.608], [-2.882, -0.81, 2.579], [2.216, 0.362, 1.775], [4.232, -1.047, 1.741], [5.37, -2.875, 0.648], [4.595, -3.946, -0.356], [2.247, -3.805, -0.862], [0.237, -2.397, -0.824]]}

Double bonds: C1=C2, C3=C4, C7=C8
Aromatic bonds: C9:C10, C9:C15, C10:C11, C11:C12, C12:C14, C14:C15

Angles: C1–C2–C3 124°, C2–C3–C4 123°, C3–C4–S5 123°, C4–S5–C6 101°, S5–C6–C7 111°, S5–C6–C9 107°, C7–C6–C9 113°, C6–C7–C8 123°, C6–C9–C10 120°, C6–C9–C15 121°, C10–C9–C15 118°, C9–C10–C11 121°, C10–C11–C12 120°, C11–C12–N13 121°, C11–C12–C14 119°, N13–C12–C14 121°, C12–C14–C15 121°, C9–C15–C14 121°